# Bond lengths and angles (computed, isolated molecules, atoms numbered as in the SMILES, hydrogens last)

## CCC[C@@]1(Sc2ccc(Cl)[nH]2)CCCNC1

bond: length (Å)
- C1-C2: 1.523
- C2-C3: 1.524
- C3-C4: 1.526
- C4-S5: 1.854
- S5-C6: 1.737
- C6:C7: 1.379
- C7:C8: 1.420
- C8:C9: 1.372
- C9-Cl10: 1.706
- C9:N11: 1.359
- C4-C12: 1.532
- C12-C13: 1.527
- C13-C14: 1.526
- C14-N15: 1.459
- N15-C16: 1.451
- C16-C4: 1.536
- N11:C6: 1.380

angle: value (degrees)
- C1-C2-C3: 111.5
- C2-C3-C4: 116.5
- C3-C4-S5: 111.3
- C3-C4-C12: 112.1
- C3-C4-C16: 109.1
- S5-C4-C12: 105.7
- S5-C4-C16: 109.2
- C12-C4-C16: 109.2
- C4-S5-C6: 102.3
- S5-C6-C7: 131.6
- S5-C6-N11: 121.3
- C7-C6-N11: 107.1
- C6-C7-C8: 108.2
- C7-C8-C9: 106.3

## C#CC[C@@H](C=O)CF

bond: length (Å)
- C1#C2: 1.205
- C2-C3: 1.462
- C3-C4: 1.536
- C4-C5: 1.509
- C5=O6: 1.206
- C4-C7: 1.512
- C7-F8: 1.390

angle: value (degrees)
- C1-C2-C3: 177.2
- C2-C3-C4: 111.9
- C3-C4-C5: 110.3
- C3-C4-C7: 112.7
- C5-C4-C7: 110.8
- C4-C5-O6: 124.1
- C4-C7-F8: 108.7

## CP(C)C1=C[C@@H](c2ccncc2)C1

bond: length (Å)
- C1-P2: 1.834
- P2-C3: 1.840
- P2-C4: 1.799
- C4=C5: 1.347
- C5-C6: 1.516
- C6-C7: 1.498
- C7:C8: 1.394
- C8:C9: 1.388
- C9:N10: 1.337
- N10:C11: 1.334
- C11:C12: 1.390
- C6-C13: 1.572
- C13-C4: 1.522
- C12:C7: 1.391

angle: value (degrees)
- C1-P2-C3: 100.2
- C1-P2-C4: 99.0
- C3-P2-C4: 98.8
- P2-C4-C5: 135.3
- P2-C4-C13: 131.1
- C5-C4-C13: 93.4
- C4-C5-C6: 95.1
- C5-C6-C7: 117.8
- C5-C6-C13: 85.3
- C7-C6-C13: 116.2
- C6-C7-C8: 121.5
- C6-C7-C12: 121.5
- C8-C7-C12: 117.0
- C7-C8-C9: 119.3